**Computed conformers (gas phase, atoms numbered as in the SMILES, hydrogens last, ±0.004 eV)**

O=C(Nc1cn[nH]n1)Nc1occ2c1N[C@@H]1C[C@H](B(O)O)[C@@]21S:

conformer,shape,energy above the lowest (eV)
1,O1-C2-N3-C4 -2°; C2-N3-C4-C5 1°; O1-C2-N9-C10 164°; C2-N9-C10-O11 -110°; C17-C18-B19-O20 61°,0.000
2,O1-C2-N3-C4 2°; C2-N3-C4-C5 -4°; O1-C2-N9-C10 4°; C2-N9-C10-O11 -127°; C17-C18-B19-O20 -175°,0.291
3,O1-C2-N3-C4 -2°; C2-N3-C4-C5 6°; O1-C2-N9-C10 -10°; C2-N9-C10-O11 -89°; C17-C18-B19-O20 -154°,0.309
4,O1-C2-N3-C4 163°; C2-N3-C4-C5 -31°; O1-C2-N9-C10 141°; C2-N9-C10-O11 144°; C17-C18-B19-O20 -122°,0.353
5,O1-C2-N3-C4 -3°; C2-N3-C4-C5 9°; O1-C2-N9-C10 -8°; C2-N9-C10-O11 -81°; C17-C18-B19-O20 179°,0.401

O=C(Nc1cn[nH]n1)Nc1occ2c1N[C@@H]1C[C@H](B(O)O)[C@]21S:

conformer,shape,energy above the lowest (eV)
1,O1-C2-N3-C4 -144°; C2-N3-C4-C5 57°; O1-C2-N9-C10 -150°; C2-N9-C10-O11 -113°; C17-C18-B19-O20 -25°; hydrogen bond O20-H···N8 2.01 Å,0.000
2,O1-C2-N3-C4 159°; C2-N3-C4-C5 -19°; O1-C2-N9-C10 152°; C2-N9-C10-O11 139°; C17-C18-B19-O20 -155°,0.110
3,O1-C2-N3-C4 -1°; C2-N3-C4-C5 5°; O1-C2-N9-C10 -168°; C2-N9-C10-O11 97°; C17-C18-B19-O20 20°,0.129
4,O1-C2-N3-C4 -1°; C2-N3-C4-C5 0°; O1-C2-N9-C10 -170°; C2-N9-C10-O11 92°; C17-C18-B19-O20 -157°,0.137
5,O1-C2-N3-C4 1°; C2-N3-C4-C5 -4°; O1-C2-N9-C10 -180°; C2-N9-C10-O11 91°; C17-C18-B19-O20 -153°,0.152

O=C(Nc1cnc([C@@H](O)[C@@H]2CCC[C@@H]2CBr)nc1)c1cnoc1:

conformer,shape,energy above the lowest (eV)
1,O1-C2-N3-C4 -1°; C2-N3-C4-C5 6°; N6-C7-C8-O9 -2°; C7-C8-O9-H27 -2°; C7-C8-C10-C11 -61°; hydrogen bond O9-H···N6 1.97 Å,0.000
2,O1-C2-N3-C4 0°; C2-N3-C4-C5 -3°; N6-C7-C8-O9 173°; C7-C8-O9-H27 5°; C7-C8-C10-C11 -62°; hydrogen bond O9-H···N17 1.98 Å,0.057
3,O1-C2-N3-C4 0°; C2-N3-C4-C5 3°; N6-C7-C8-O9 -7°; C7-C8-O9-H27 4°; C7-C8-C10-C11 -64°; hydrogen bond O9-H···N6 1.99 Å,0.084
4,O1-C2-N3-C4 1°; C2-N3-C4-C5 174°; N6-C7-C8-O9 174°; C7-C8-O9-H27 3°; C7-C8-C10-C11 -63°; hydrogen bond O9-H···N17 1.98 Å,0.084
5,O1-C2-N3-C4 0°; C2-N3-C4-C5 -5°; N6-C7-C8-O9 129°; C7-C8-O9-H27 46°; C7-C8-C10-C11 -170°; hydrogen bond O9-H···N17 2.25 Å,0.103

O=C(Nc1cnc([C@@H](O)[C@H]2CCC[C@@H]2CBr)nc1)c1cnoc1:

conformer,shape,energy above the lowest (eV)
1,O1-C2-N3-C4 -3°; C2-N3-C4-C5 22°; N6-C7-C8-O9 162°; C7-C8-O9-H27 16°; C7-C8-C10-C11 171°; hydrogen bond O9-H···N17 2.04 Å,0.000
2,O1-C2-N3-C4 -1°; C2-N3-C4-C5 -1°; N6-C7-C8-O9 168°; C7-C8-O9-H27 13°; C7-C8-C10-C11 179°; hydrogen bond O9-H···N17 2.02 Å,0.004
3,O1-C2-N3-C4 3°; C2-N3-C4-C5 4°; N6-C7-C8-O9 -9°; C7-C8-O9-H27 5°; C7-C8-C10-C11 177°; hydrogen bond O9-H···N6 2.00 Å,0.005
4,O1-C2-N3-C4 -3°; C2-N3-C4-C5 -166°; N6-C7-C8-O9 -30°; C7-C8-O9-H27 29°; C7-C8-C10-C11 63°; hydrogen bond O9-H···N6 2.09 Å,0.035
5,O1-C2-N3-C4 -1°; C2-N3-C4-C5 -167°; N6-C7-C8-O9 -28°; C7-C8-O9-H27 27°; C7-C8-C10-C11 61°; hydrogen bond O9-H···N6 2.08 Å,0.077

O=C(Nc1cnc([C@@H](O)[C@H]2CCC[C@H]2CBr)nc1)c1cnoc1:

conformer,shape,energy above the lowest (eV)
1,O1-C2-N3-C4 0°; C2-N3-C4-C5 178°; N6-C7-C8-O9 151°; C7-C8-O9-H27 30°; C7-C8-C10-C11 66°; hydrogen bond O9-H···N17 2.11 Å,0.000
2,O1-C2-N3-C4 1°; C2-N3-C4-C5 173°; N6-C7-C8-O9 155°; C7-C8-O9-H27 25°; C7-C8-C10-C11 -50°; hydrogen bond O9-H···N17 2.05 Å,0.013
3,O1-C2-N3-C4 0°; C2-N3-C4-C5 2°; N6-C7-C8-O9 145°; C7-C8-O9-H27 35°; C7-C8-C10-C11 54°; hydrogen bond O9-H···N17 2.13 Å,0.020
4,O1-C2-N3-C4 -1°; C2-N3-C4-C5 -174°; N6-C7-C8-O9 -30°; C7-C8-O9-H27 30°; C7-C8-C10-C11 59°; hydrogen bond O9-H···N6 2.09 Å,0.025
5,O1-C2-N3-C4 1°; C2-N3-C4-C5 -178°; N6-C7-C8-O9 7°; C7-C8-O9-H27 -14°; C7-C8-C10-C11 170°; hydrogen bond O9-H···N6 2.00 Å,0.036

O=C(Nc1cnc(CNO)cn1)c1cccnc1O:

conformer,shape,energy above the lowest (eV)
1,O1-C2-N3-C4 1°; C2-N3-C4-C5 3°; N6-C7-C8-N9 60°; C7-C8-N9-O10 58°; C8-N9-O10-H25 128°,0.000
2,O1-C2-N3-C4 -1°; C2-N3-C4-C5 0°; N6-C7-C8-N9 -63°; C7-C8-N9-O10 166°; C8-N9-O10-H25 126°,0.029
3,O1-C2-N3-C4 1°; C2-N3-C4-C5 6°; N6-C7-C8-N9 58°; C7-C8-N9-O10 58°; C8-N9-O10-H25 128°; hydrogen bond O19-H···O1 1.70 Å,0.057
4,O1-C2-N3-C4 -1°; C2-N3-C4-C5 1°; N6-C7-C8-N9 31°; C7-C8-N9-O10 -79°; C8-N9-O10-H25 81°; hydrogen bond O10-H···N6 2.13 Å,0.066